# Computed electron affinities of radicals (isolated molecules, 298.15 K, ±0.6 kcal/mol)

| radical | anion | electron affinity (kcal/mol) |
| --- | --- | --- |
| [CH2]C(=O)OC=CC(=O)OCCCO | [CH2-]C(=O)OC=CC(=O)OCCCO | 63.1 |
| CC(=O)OC=CC(=O)OCCC[O] | CC(=O)OC=CC(=O)OCCC[O-] | 53.2 |